Computed electron affinities of radicals (isolated molecules, 298.15 K, ±0.5 kcal/mol):

| radical | anion | electron affinity (kcal/mol) |
| --- | --- | --- |
| CCCOC(=O)[CH]Cl | CCCOC(=O)[CH-]Cl | 44.6 |